Proton affinities, computed (isolated molecules, 298.15 K, machine-learned potential, ±0.5 kcal/mol)

CN(C)c1ccc(S)s1:

ion formed	atom	proton affinity (kcal/mol)
C[NH+](C)c1ccc(S)s1	N	217.2
CN(C)c1ccc([SH2+])s1	S	197.7

CN(C)c1ccc([N+](=O)[O-])s1:

ion formed	atom	proton affinity (kcal/mol)
C[NH+](C)c1ccc([N+](=O)[O-])s1	N	206.5

COC(=O)c1ccc(-c2ccccc2)s1:

ion formed	atom	proton affinity (kcal/mol)
COC(=[OH+])c1ccc(-c2ccccc2)s1	O	207.7